Enthalpies of isomers, computed (isolated molecules, 298.15 K, machine-learned potential, ±1 kJ/mol)

C12H21NO2S:

{"isomer": "CCO[C@]12CCC[C@@H]1SC[C@H](NC(C)=O)C2", "enthalpy_above_the_lowest_of_these_kj_per_mol": 0}
{"isomer": "CCO[C@]12CCC[C@H]1SC[C@H](NC(C)=O)C2", "enthalpy_above_the_lowest_of_these_kj_per_mol": 5}
{"isomer": "CCO[C@]12CCC[C@H]1SC[C@@H](NC(C)=O)C2", "enthalpy_above_the_lowest_of_these_kj_per_mol": 7}
{"isomer": "CCO[C@]12CCC[C@@H]1SC[C@@H](NC(C)=O)C2", "enthalpy_above_the_lowest_of_these_kj_per_mol": 8}

C11H10O4:

{"isomer": "O=C(O)/C=C/c1cccc(CC(=O)O)c1", "enthalpy_above_the_lowest_of_these_kj_per_mol": 0}
{"isomer": "O=C(O)/C=C\\c1cccc(CC(=O)O)c1", "enthalpy_above_the_lowest_of_these_kj_per_mol": 16}

C9H11NO:

{"isomer": "C#CC[C@H](C=C)N/C=C\\C=O", "enthalpy_above_the_lowest_of_these_kj_per_mol": 0}
{"isomer": "C#CC[C@H](C=C)N/C=C/C=O", "enthalpy_above_the_lowest_of_these_kj_per_mol": 13}